## Computed torsional energies of CC(=O)OCBr (isolated molecules, the rest relaxed at each angle, atoms numbered as in the SMILES, hydrogens last, ±0.4 kJ/mol)

C2-O4-C5-Br6 angle (degrees): relative energy (kJ/mol)
- -150: 9
- -120: 5
- -90: 0
- -60: 7
- -30: 31
- 0: 48
- 30: 31
- 60: 7
- 90: 0
- 120: 5
- 150: 9
- 180: 8